# Reaction energies, computed (gas phase, 298.15 K, from a machine-learned potential, ±0.5 kcal/mol)

| reaction | ΔH (kcal/mol) | Gibbs energy of reaction (kcal/mol) |
| --- | --- | --- |
| CN(C=O)CCC(=O)O + C = CC(=O)O + CCN(C)C=O | 3.4 | 0.2 |
| CN(C=O)CCC(=O)O + CO = COC(=O)CCN(C)C=O + O | -5.0 | -3.6 |
| CN(C=O)CCC(=O)O + ClCl = CN(C=O)CC(Cl)C(=O)O + Cl | -25.4 | -24.7 |
| CN(C=O)CCC(=O)O + O = CNCCC(=O)O + O=CO | 8.7 | 7.8 |
| CN(C=O)CCF + C = CCF + CN(C)C=O | 3.7 | 1.3 |
| CN(C=O)CCF + C = CCN(C)C=O + CF | 6.0 | 4.5 |
| CN(C=O)CCF + OO = CN(CCF)C(=O)O + O | -81.9 | -81.0 |
| CN(C=O)CCF + O = CNCCF + O=CO | 8.7 | 7.5 |
| CN(C=O)CCN + OO = CN(CCN)C(=O)O + O | -82.2 | -80.3 |
| CN(C=O)CCN + C = CCN + CN(C)C=O | 4.7 | 2.5 |
| CN(C=O)CCN + ClCl = CN(C=O)CC(N)Cl + Cl | -35.5 | -34.4 |
| CN(C=O)CCN + C = CCN(C)C=O + CN | 5.2 | 3.1 |
| CN(C=O)CCO + ClCl = CN(C=O)C(Cl)CO + Cl | -30.5 | -30.3 |
| CN(C=O)CCO + C = CCO + CN(C)C=O | 5.3 | 2.3 |
| CN(C=O)CCO = C=CN(C)C=O + O | 4.9 | -6.2 |
| CN(C=O)CCO + O = CNCCO + O=CO | 8.5 | 7.1 |
| CN(C=O)CCc1ccccc1 + ClCl = CN(C=O)CCc1cccc(Cl)c1 + Cl | -29.6 | -28.9 |
| CN(C=O)CCc1ccccc1 + OO = CN(CCc1ccccc1)C(=O)O + O | -82.0 | -80.9 |
| CN(C=O)CCc1ccccc1 + ClCl = O=CN(CCl)CCc1ccccc1 + Cl | -30.5 | -29.8 |
| CN(C=O)CCc1ccccc1 + O = CNCCc1ccccc1 + O=CO | 9.6 | 7.8 |
| CN(C=O)CN + OO = CN(CN)C(=O)O + O | -82.5 | -81.4 |
| CN(C=O)CN + O = CNCN + O=CO | 9.2 | 8.3 |
| CN(C=O)CN + ClCl = CN(C=O)C(N)Cl + Cl | -32.6 | -31.9 |
| CN(C=O)CN + ClCl = NCN(C=O)CCl + Cl | -30.7 | -29.7 |
| CN(C=O)COC(F)(F)F + O = CNCOC(F)(F)F + O=CO | 4.7 | 3.4 |
| CN(C=O)COC(F)(F)F + ClCl = O=CN(CCl)COC(F)(F)F + Cl | -28.1 | -27.4 |
| CN(C=O)COC(F)(F)F + ClCl = CN(C=O)C(Cl)OC(F)(F)F + Cl | -26.7 | -26.0 |
| CN(C=O)COC(F)(F)F + OO = CN(COC(F)(F)F)C(=O)O + O | -82.0 | -80.9 |
| CN(C=O)CS + ClCl = CN(C=O)C(S)Cl + Cl | -26.0 | -26.0 |
| CN(C=O)CS + OO = CN(CS)C(=O)O + O | -82.3 | -81.1 |
| CN(C=O)CS + ClCl = O=CN(CS)CCl + Cl | -28.9 | -28.6 |
| CN(C=O)CS + O = CNCS + O=CO | 8.1 | 6.9 |